## Computed proton affinities of Cc1cccc(N(C)C)n1 (gas phase, 298.15 K, machine-learned potential, ±0.5 kcal/mol)

ion formed            atom  proton affinity (kcal/mol)
Cc1cccc(N(C)C)[nH+]1  N     235.8